Enthalpies of isomers (calculated, isolated molecules, 298.15 K, from a machine-learned potential, ±1.3 kJ/mol):

**C14H12N10**

isomer	ΔH relative to the lowest isomer listed (kJ/mol)
C#Cc1nnnc(N(C)c2cc(/C=N/c3ncn[nH]3)ccn2)c1N	0
C#Cc1nnnc(N(C)c2cc(/C=N\c3ncn[nH]3)ccn2)c1N	21

**C6H10F6N4**

isomer	ΔH relative to the lowest isomer listed (kJ/mol)
NN([C@H]1NCNC[C@@H]1C(F)(F)F)C(F)(F)F	0
NN([C@H]1NCNC[C@H]1C(F)(F)F)C(F)(F)F	13